Computed geometry and vibrations (isolated molecules, Å, at the energy minimum):

F/C(=C/c1ncon1)CCCc1nnsn1, C8H8FN5OS:

Vibrational wavenumbers, cm⁻¹: 18, 34, 55, 82, 95, 130, 136, 177, 242, 278, 316, 350, 383, 388, 457, 495, 548, 592, 621, 640, 668, 695, 754, 768, 824, 840, 872, 881, 882, 898, 910, 929, 976, 988, 1004, 1037, 1043, 1096, 1139, 1160, 1175, 1228, 1241, 1293, 1302, 1310, 1332, 1384, 1392, 1400, 1415, 1481, 1488, 1491, 1505, 1518, 1585, 1748, 3053, 3054, 3068, 3102, 3116, 3149, 3208, 3275
Zero-point energy: 106.8 kcal/mol
Entropy at 298.15 K (vibrations below 60 cm^-1 counted as 60): 495.2 J/(mol K)
Rotational constants (GHz): 0.592, 0.487, 0.303

24
F/C(=C/c1ncon1)CCCc1nnsn1 C8H8FN5OS
F 2.4898 0.1445 2.0236
C 1.7587 0.3260 0.9027
C 2.1435 -0.3647 -0.1722
C 1.5095 -0.3552 -1.4757
N 0.3806 0.3560 -1.8430
C 0.2400 0.0021 -3.0755
O 1.1576 -0.8484 -3.5192
N 2.0129 -1.0878 -2.4387
C 0.6356 1.2706 1.1242
C -0.3737 0.7392 2.1488
C -1.0193 -0.5778 1.7287
C -1.7738 -0.4765 0.4437
N -1.7726 -1.5212 -0.4475
N -2.4832 -1.2571 -1.4952
S -3.1148 0.2634 -1.3416
N -2.4726 0.5897 0.1022
H 3.0096 -1.0043 -0.0820
H -0.5248 0.3070 -3.7689
H 1.0586 2.2060 1.4961
H 0.1484 1.4736 0.1750
H -1.1467 1.4938 2.2877
H 0.1194 0.5941 3.1093
H -0.2739 -1.3638 1.6107
H -1.7090 -0.9091 2.5070

F/C(=C\c1ncon1)CCCc1nnsn1, C8H8FN5OS:

Vibrational wavenumbers, cm⁻¹: 15, 35, 45, 62, 67, 97, 137, 154, 250, 274, 321, 331, 350, 382, 453, 534, 555, 596, 623, 650, 666, 730, 754, 790, 826, 849, 866, 875, 885, 903, 909, 934, 972, 977, 1000, 1024, 1055, 1075, 1145, 1149, 1189, 1220, 1242, 1274, 1304, 1313, 1354, 1378, 1387, 1400, 1407, 1474, 1487, 1490, 1504, 1513, 1581, 1753, 3042, 3058, 3062, 3098, 3106, 3118, 3220, 3277
Zero-point energy: 106.6 kcal/mol
Entropy at 298.15 K (vibrations below 60 cm^-1 counted as 60): 503.4 J/(mol K)
Rotational constants (GHz): 0.754, 0.412, 0.325

24
F/C(=C\c1ncon1)CCCc1nnsn1 C8H8FN5OS
F 1.5530 -1.1108 0.4838
C 0.4972 -0.4694 0.9961
C -0.7424 -0.9264 0.8054
C -1.1233 -2.1090 0.0582
N -0.2783 -2.9141 -0.6850
C -1.1010 -3.7953 -1.1413
O -2.3677 -3.6282 -0.7659
N -2.3777 -2.4886 0.0427
C 0.8915 0.7377 1.7757
C 1.6402 1.7906 0.9504
C 0.7415 2.5947 0.0105
C 0.1015 1.7499 -1.0406
N -1.2635 1.6879 -1.1521
N -1.6284 0.8613 -2.0808
S -0.2793 0.2020 -2.7675
N 0.8004 0.9981 -1.8717
H -1.5541 -0.3664 1.2439
H -0.8865 -4.6345 -1.7801
H 1.5438 0.4007 2.5844
H -0.0005 1.1699 2.2297
H 2.1222 2.4859 1.6372
H 2.4296 1.3068 0.3754
H 1.3356 3.3689 -0.4761
H -0.0537 3.0883 0.5678